Computed vibrations of CP(C)[C@H]1C=C1[S@](C)=O, C6H11OPS (isolated molecules, harmonic)

Harmonic vibrations (cm^-1): 37, 63, 92, 136, 170, 183, 218, 222, 233, 275, 314, 359, 367, 424, 450, 576, 660, 692, 705, 732, 750, 832, 849, 893, 921, 953, 966, 974, 993, 1048, 1110, 1155, 1305, 1316, 1330, 1334, 1453, 1463, 1469, 1477, 1479, 1487, 1740, 3019, 3024, 3044, 3060, 3114, 3117, 3118, 3123, 3153, 3159, 3280
Zero-point energy: 4.241 eV
Entropy at 298.15 K (vibrations below 60 cm^-1 counted as 60): 448.7 J/(mol K)
Rotational constants (GHz): 1.873, 0.802, 0.743